**Conformers of C[C@H]1CCCCCC[C@@H]1/C=N\c1ccc(F)c([Si](C)(C)C)c1 (computed, gas phase, atoms numbered as in the SMILES, hydrogens last, from a machine-learned potential, ±0.1 kcal/mol)**

conformer	shape	energy above the lowest (kcal/mol)
1	C8-C9-C10-N11 116°; C10-N11-C12-C13 111°; C15-C17-Si18-C19 175°	0.00
2	C8-C9-C10-N11 110°; C10-N11-C12-C13 116°; C15-C17-Si18-C19 62°	1.57
3	C8-C9-C10-N11 102°; C10-N11-C12-C13 -88°; C15-C17-Si18-C19 -8°	3.08
4	C8-C9-C10-N11 -111°; C10-N11-C12-C13 -102°; C15-C17-Si18-C19 -54°	4.00
5	C8-C9-C10-N11 105°; C10-N11-C12-C13 -87°; C15-C17-Si18-C19 60°	4.53